A distorted molecule, computed positions (Å) and forces (eV/Å, ±0.009). Atoms in the order of the SMILES, hydrogens last

C=C[C@H](OC(=O)CCCO)C(C)C

Energy above the relaxed shape: 2.895 eV

{"atoms": ["C", "C", "C", "O", "C", "O", "C", "C", "C", "O", "C", "C", "C", "H", "H", "H", "H", "H", "H", "H", "H", "H", "H", "H", "H", "H", "H", "H", "H", "H", "H"],
 "positions": [[-1.294, 0.799, -1.772], [-1.35, -0.354, -1.461], [-0.494, -1.021, -0.329], [0.297, 0.199, 0.237], [0.611, -0.031, 1.543], [0.346, -1.058, 2.136], [1.267, 1.154, 2.086], [0.696, 2.531, 1.504], [-0.825, 2.777, 2.133], [-1.634, 1.746, 1.739], [0.513, -2.007, -0.988], [1.433, -1.523, -1.991], [-0.199, -3.249, -1.36], [-2.101, 1.223, -2.532], [-0.673, 1.636, -1.376], [-2.071, -1.083, -1.8], [-1.025, -1.427, 0.441], [2.234, 1.197, 1.768], [1.207, 1.157, 3.192], [1.235, 3.415, 1.895], [0.614, 2.621, 0.516], [-0.78, 2.834, 3.242], [-1.192, 3.744, 1.724], [-1.668, 1.657, 0.828], [1.172, -2.331, -0.156], [1.94, -0.527, -1.652], [0.749, -1.241, -2.9], [2.192, -2.185, -2.244], [-0.886, -2.993, -2.24], [-0.818, -3.652, -0.566], [0.397, -4.08, -1.656]],
 "forces": [[-1.777, 12.664, -4.707], [0.198, -11.382, 5.316], [3.025, 3.838, -4.269], [-0.942, -2.885, 0.114], [-1.093, -0.963, -0.56], [0.447, 0.845, -0.377], [-2.226, 2.845, 0.899], [-2.032, 0.13, 6.641], [2.696, 0.938, -1.265], [-1.273, -0.995, 2.927], [0.44, -1.149, 4.342], [-1.426, 5.056, -2.171], [-2.552, 0.02, -1.786], [1.84, -0.921, 1.352], [-0.24, -1.244, -0.217], [-0.184, 0.227, -0.565], [-1.409, -1.096, 1.85], [2.946, -0.461, -0.542], [0.128, -0.037, -0.715], [0.305, -0.685, -0.184], [-0.049, -0.155, -3.993], [-0.086, -0.216, -0.803], [0.239, -0.331, 0.422], [0.094, -0.075, -2.539], [-0.346, 0.283, 0.154], [-0.902, -1.7, -0.604], [1.729, -0.459, 1.011], [1.07, -1.348, -0.564], [0.719, -0.671, 1.001], [-0.244, 0.24, 0.25], [0.905, -0.315, -0.419]]}